Tautomeric equilibria, calculated (isolated molecules, 298.15 K, machine-learned potential, ±2 kJ/mol):

| tautomer A | tautomer B | ΔH (A to B) (kJ/mol) | ΔG (A to B) (kJ/mol) |
| --- | --- | --- | --- |
| O=[N+]([O-])C1=C2N=C(O)C=C2C=CC1 | O=[N+]([O-])c1cccc2cc(O)[nH]c12 | -114.9 | -113.2 |
| O=C1Cc2cccc([N+](=O)[O-])c2N1 | O=[N+]([O-])c1cccc2cc(O)[nH]c12 | 44.7 | 44.8 |
| O=C1C=C2C=CCC(=[N+]([O-])O)C2=N1 | O=[N+]([O-])c1cccc2cc(O)[nH]c12 | -116.7 | -117.9 |
| O=[N+]([O-])C1=C2N=C(S)C=C2C=CC1 | O=[N+]([O-])c1cccc2cc(S)[nH]c12 | -142.1 | -140.6 |
| O=[N+]([O-])c1cccc2c1N=C(S)C2 | O=[N+]([O-])c1cccc2cc(S)[nH]c12 | -53.4 | -53.4 |
| O=[N+]([O-])c1cccc2c1NC(=S)C2 | O=[N+]([O-])c1cccc2cc(S)[nH]c12 | 0.7 | -1.4 |